## Calculated conformers (isolated molecules, atoms numbered as in the SMILES, hydrogens last, ±0.004 eV)

### CC(C)C=C=CCB(O)O

conformer  shape                                                                                      energy above the lowest (eV)
1          C1-C2-C4-C5 -1°; C5-C6-C7-B8 -99°; C6-C7-B8-O9 20°; C7-B8-O9-H22 -1°; C7-B8-O10-H23 -177°  0.000
2          C1-C2-C4-C5 117°; C5-C6-C7-B8 90°; C6-C7-B8-O9 162°; C7-B8-O9-H22 177°; C7-B8-O10-H23 2°   0.031
3          C1-C2-C4-C5 120°; C5-C6-C7-B8 95°; C6-C7-B8-O9 -21°; C7-B8-O9-H22 2°; C7-B8-O10-H23 178°   0.033

### CC(C)C=C=CCBr

conformer  shape                                  energy above the lowest (eV)
1          C1-C2-C4-C5 -122°; C5-C6-C7-Br8 -111°  0.000
2          C1-C2-C4-C5 121°; C5-C6-C7-Br8 115°    0.016
3          C1-C2-C4-C5 119°; C5-C6-C7-Br8 -113°   0.021
4          C1-C2-C4-C5 -121°; C5-C6-C7-Br8 114°   0.027
5          C1-C2-C4-C5 120°; C5-C6-C7-Br8 116°    0.027

### CC(C)C=C=CCCCO

conformer  shape                                                                                        energy above the lowest (eV)
1          C1-C2-C4-C5 107°; C5-C6-C7-C8 104°; C6-C7-C8-C9 -66°; C7-C8-C9-O10 -60°; C8-C9-O10-H26 -65°  0.000
2          C1-C2-C4-C5 -2°; C5-C6-C7-C8 2°; C6-C7-C8-C9 -178°; C7-C8-C9-O10 -178°; C8-C9-O10-H26 -59°   0.003
3          C1-C2-C4-C5 -119°; C5-C6-C7-C8 124°; C6-C7-C8-C9 -66°; C7-C8-C9-O10 178°; C8-C9-O10-H26 60°  0.007
4          C1-C2-C4-C5 3°; C5-C6-C7-C8 115°; C6-C7-C8-C9 176°; C7-C8-C9-O10 -62°; C8-C9-O10-H26 -66°    0.012
5          C1-C2-C4-C5 120°; C5-C6-C7-C8 116°; C6-C7-C8-C9 180°; C7-C8-C9-O10 -66°; C8-C9-O10-H26 69°   0.032

### CC(C)C=C=CCCCl

conformer  shape                                                  energy above the lowest (eV)
1          C1-C2-C4-C5 -2°; C5-C6-C7-C8 0°; C6-C7-C8-Cl9 -180°    0.000
2          C1-C2-C4-C5 -2°; C5-C6-C7-C8 111°; C6-C7-C8-Cl9 177°   0.013
3          C1-C2-C4-C5 -2°; C5-C6-C7-C8 124°; C6-C7-C8-Cl9 -67°   0.013
4          C1-C2-C4-C5 120°; C5-C6-C7-C8 113°; C6-C7-C8-Cl9 63°   0.026
5          C1-C2-C4-C5 119°; C5-C6-C7-C8 120°; C6-C7-C8-Cl9 -65°  0.047

### CC(C)C=C=CCN(C)C

conformer  shape                                                    energy above the lowest (eV)
1          C1-C2-C4-C5 -2°; C5-C6-C7-N8 -124°; C6-C7-N8-C9 68°      0.000
2          C1-C2-C4-C5 121°; C5-C6-C7-N8 123°; C6-C7-N8-C9 170°     0.002
3          C1-C2-C4-C5 -118°; C5-C6-C7-N8 -123°; C6-C7-N8-C9 -171°  0.009
4          C1-C2-C4-C5 119°; C5-C6-C7-N8 127°; C6-C7-N8-C9 170°     0.013
5          C1-C2-C4-C5 -4°; C5-C6-C7-N8 -119°; C6-C7-N8-C9 62°      0.034

### CC(C)C=C=CCc1ccc(C#N)cc1

conformer  shape                                                energy above the lowest (eV)
1          C1-C2-C4-C5 118°; C5-C6-C7-C8 8°; C6-C7-C8-C9 -85°   0.000
2          C1-C2-C4-C5 0°; C5-C6-C7-C8 117°; C6-C7-C8-C9 -81°   0.053
3          C1-C2-C4-C5 124°; C5-C6-C7-C8 113°; C6-C7-C8-C9 92°  0.054
4          C1-C2-C4-C5 3°; C5-C6-C7-C8 113°; C6-C7-C8-C9 87°    0.057
5          C1-C2-C4-C5 -3°; C5-C6-C7-C8 113°; C6-C7-C8-C9 -71°  0.063